Relaxed molecules, computed positions (Å). Atoms in the order of the SMILES, hydrogens last

## COC/C=C\[Si](C)(C)C

{"atoms": ["C", "O", "C", "C", "C", "Si", "C", "C", "C", "H", "H", "H", "H", "H", "H", "H", "H", "H", "H", "H", "H", "H", "H", "H", "H"],
 "positions": [[-0.54, -2.971, -0.315], [-0.308, -1.689, 0.216], [-0.341, -1.687, 1.618], [-0.094, -0.319, 2.158], [0.127, 0.807, 1.468], [0.227, 1.194, -0.367], [-1.385, 0.901, -1.263], [1.65, 0.339, -1.223], [0.57, 3.037, -0.411], [-0.493, -2.888, -1.398], [-1.525, -3.347, -0.024], [0.221, -3.681, 0.024], [-1.315, -2.05, 1.974], [0.416, -2.379, 2.014], [-0.106, -0.286, 3.244], [0.281, 1.682, 2.098], [-1.636, -0.156, -1.296], [-2.201, 1.43, -0.767], [-1.321, 1.277, -2.286], [1.758, 0.72, -2.24], [2.587, 0.53, -0.696], [1.5, -0.737, -1.268], [1.505, 3.275, 0.098], [-0.227, 3.599, 0.079], [0.65, 3.399, -1.437]]}

## CC[C@@H]1CC[C@H]1C=O

{"atoms": ["C", "C", "C", "C", "C", "C", "C", "O", "H", "H", "H", "H", "H", "H", "H", "H", "H", "H", "H", "H"],
 "positions": [[-2.056, 0.847, -0.854], [-0.842, 1.382, -0.107], [-0.033, 0.279, 0.537], [1.333, 0.6, 1.176], [1.854, -0.744, 0.625], [0.689, -0.736, -0.397], [-0.005, -2.031, -0.648], [-0.281, -2.478, -1.735], [-2.629, 1.653, -1.311], [-2.719, 0.306, -0.179], [-1.756, 0.16, -1.646], [-1.156, 2.092, 0.663], [-0.196, 1.933, -0.795], [-0.652, -0.276, 1.25], [1.37, 0.762, 2.25], [1.804, 1.443, 0.67], [1.723, -1.547, 1.351], [2.862, -0.785, 0.224], [0.969, -0.273, -1.344], [-0.276, -2.591, 0.271]]}

## O=C(Cc1ccccc1)[C@@H](O)S

{"atoms": ["O", "C", "C", "C", "C", "C", "C", "C", "C", "C", "O", "S", "H", "H", "H", "H", "H", "H", "H", "H", "H", "H"],
 "positions": [[-1.071, -2.785, 0.438], [-0.482, -1.752, 0.682], [0.79, -1.347, -0.028], [0.652, 0.016, -0.658], [-0.186, 0.189, -1.76], [-0.358, 1.446, -2.326], [0.306, 2.547, -1.792], [1.143, 2.383, -0.694], [1.312, 1.123, -0.13], [-1.053, -0.834, 1.756], [-2.361, -1.176, 2.044], [0.074, -0.905, 3.202], [0.996, -2.113, -0.774], [1.6, -1.339, 0.701], [-0.705, -0.666, -2.175], [-1.009, 1.568, -3.18], [0.172, 3.526, -2.231], [1.662, 3.233, -0.277], [1.961, 0.996, 0.728], [-0.999, 0.207, 1.439], [-2.475, -2.077, 1.707], [0.029, -2.239, 3.329]]}

## O=[N+]([O-])CC[C@@H]1CO1

{"atoms": ["O", "N", "O", "C", "C", "C", "C", "O", "H", "H", "H", "H", "H", "H", "H"],
 "positions": [[0.091, 1.075, -2.257], [1.084, 1.183, -1.554], [2.22, 1.354, -1.96], [0.912, 1.138, -0.062], [-0.422, 0.565, 0.36], [-0.52, -0.903, 0.063], [-1.125, -1.828, 1.016], [0.298, -1.737, 0.893], [1.042, 2.169, 0.259], [1.75, 0.55, 0.304], [-0.509, 0.71, 1.437], [-1.233, 1.104, -0.125], [-0.511, -1.183, -0.984], [-1.553, -2.756, 0.665], [-1.526, -1.437, 1.944]]}